Conformers (computed, gas phase, atoms numbered as in the SMILES, hydrogens last, machine-learned potential, ±0.1 kcal/mol):

**COC(=O)N(N)[C@H]1CCCCCCS1**

conformer: shape, energy above the lowest (kcal/mol)
- 1: C1-O2-C3-O4 0°; O2-C3-N5-N6 -169°; C3-N5-N6-H18 -72°; C3-N5-C7-C8 154°, 0.00
- 2: C1-O2-C3-O4 -2°; O2-C3-N5-N6 17°; C3-N5-N6-H18 -69°; C3-N5-C7-C8 149°, 1.65
- 3: C1-O2-C3-O4 0°; O2-C3-N5-N6 -168°; C3-N5-N6-H18 -77°; C3-N5-C7-C8 155°, 1.92
- 4: C1-O2-C3-O4 1°; O2-C3-N5-N6 -19°; C3-N5-N6-H18 -50°; C3-N5-C7-C8 -62°, 2.10

**CP(C)[C@H]1CC[C@H](Oc2ccccc2)C1=O**

- 1: C1-P2-C4-C5 -81°; C6-C7-O8-C9 159°; C7-O8-C9-C10 11°, 0.00
- 2: C1-P2-C4-C5 66°; C6-C7-O8-C9 158°; C7-O8-C9-C10 13°, 0.31
- 3: C1-P2-C4-C5 76°; C6-C7-O8-C9 162°; C7-O8-C9-C10 15°, 0.36
- 4: C1-P2-C4-C5 74°; C6-C7-O8-C9 163°; C7-O8-C9-C10 13°, 0.37
- 5: C1-P2-C4-C5 177°; C6-C7-O8-C9 164°; C7-O8-C9-C10 12°, 1.00

**CP(C)[C@H]1CC[C@@H](Oc2ccccc2)C1=O**

- 1: C1-P2-C4-C5 -83°; C6-C7-O8-C9 -169°; C7-O8-C9-C10 -9°, 0.00
- 2: C1-P2-C4-C5 178°; C6-C7-O8-C9 -151°; C7-O8-C9-C10 -23°, 1.86
- 3: C1-P2-C4-C5 173°; C6-C7-O8-C9 -82°; C7-O8-C9-C10 -175°, 2.12
- 4: C1-P2-C4-C5 178°; C6-C7-O8-C9 -80°; C7-O8-C9-C10 180°, 2.39

**C=C/C=N/O**

- 1: C1-C2-C3-N4 180°; C3-N4-O5-H10 180°, 0.00
- 2: C1-C2-C3-N4 -1°; C3-N4-O5-H10 -180°, 3.32

10
C=C/C=N/O conformer 1, 0.00 kcal/mol
C -0.35 -1.80 -0.78
C 0.39 -0.86 -0.18
C -0.13 0.46 0.12
N 0.62 1.31 0.71
O -0.07 2.52 0.90
H -1.37 -1.60 -1.07
H 0.06 -2.77 -1.00
H 1.41 -1.05 0.11
H -1.16 0.72 -0.15
H 0.59 3.06 1.35

10
C=C/C=N/O conformer 2, 3.32 kcal/mol
C 0.51 1.65 -0.50
C -0.59 0.93 -0.23
C -0.59 -0.48 0.18
N 0.50 -1.13 0.28
O 0.24 -2.45 0.69
H 0.43 2.68 -0.80
H 1.49 1.21 -0.44
H -1.56 1.39 -0.30
H -1.54 -0.97 0.39
H 1.12 -2.83 0.73

**Cc1ccc(C[P@H]C(N)=O)cc1**

- 1: C4-C5-C6-P7 -91°; C5-C6-P7-C8 63°; C6-P7-C8-N9 -133°; P7-C8-N9-H21 179°, 0.00
- 2: C4-C5-C6-P7 -85°; C5-C6-P7-C8 -86°; C6-P7-C8-N9 169°; P7-C8-N9-H21 -13°, 0.90
- 3: C4-C5-C6-P7 -80°; C5-C6-P7-C8 -84°; C6-P7-C8-N9 166°; P7-C8-N9-H21 -13°, 0.90
- 4: C4-C5-C6-P7 -93°; C5-C6-P7-C8 166°; C6-P7-C8-N9 -153°; P7-C8-N9-H21 -169°, 1.59

**O=C(O)CCC#C[N+](=O)[O-]**

- 1: O1-C2-O3-H11 0°; O1-C2-C4-C5 1°; C2-C4-C5-C6 -179°, 0.00
- 2: O1-C2-O3-H11 0°; O1-C2-C4-C5 12°; C2-C4-C5-C6 68°, 0.23
- 3: O1-C2-O3-H11 0°; O1-C2-C4-C5 10°; C2-C4-C5-C6 69°, 0.25

15
O=C(O)CCC#C[N+](=O)[O-] conformer 1, 0.00 kcal/mol
O 2.25 -0.20 2.10
C 2.09 0.57 1.19
O 2.94 1.57 0.90
C 0.93 0.54 0.23
C -0.05 -0.58 0.59
C -1.17 -0.63 -0.34
C -2.09 -0.65 -1.12
N -3.16 -0.69 -2.01
O -3.16 0.13 -2.92
O -4.02 -1.54 -1.82
H 3.65 1.52 1.54
H 1.31 0.42 -0.78
H 0.44 1.51 0.25
H -0.43 -0.43 1.60
H 0.46 -1.54 0.58

15
O=C(O)CCC#C[N+](=O)[O-] conformer 2, 0.23 kcal/mol
O 1.77 -1.12 -0.44
C 1.45 -0.93 0.70
O 1.60 -1.85 1.67
C 0.87 0.35 1.24
C 0.46 1.30 0.12
C -0.68 0.79 -0.64
C -1.62 0.35 -1.24
N -2.71 -0.16 -1.95
O -3.00 0.40 -3.00
O -3.28 -1.13 -1.47
H 1.98 -2.63 1.26
H 0.04 0.11 1.90
H 1.64 0.82 1.86
H 0.19 2.27 0.54
H 1.29 1.45 -0.56

15
O=C(O)CCC#C[N+](=O)[O-] conformer 3, 0.25 kcal/mol
O 1.31 -0.53 1.62
C 0.40 0.22 1.82
O -0.32 0.24 2.96
C -0.08 1.28 0.86
C 0.57 1.14 -0.51
C 0.11 -0.05 -1.22
C -0.31 -1.03 -1.78
N -0.78 -2.17 -2.44
O -0.13 -2.56 -3.40
O -1.81 -2.67 -2.00
H 0.06 -0.45 3.52
H -1.17 1.23 0.80
H 0.17 2.25 1.29
H 1.65 1.09 -0.40
H 0.34 2.01 -1.12